# Molecules in contact, computed (isolated molecules, best geometry found, against the relaxed molecules far apart, ±0.1 kcal/mol)

pair	interaction energy (kcal/mol)	closest contact
C/C=C/COC with tetrahydrofuran, C1CCOC1	-4.5	O···H 2.52 Å
CS[C@@H]1C[N@@]1[SiH3] with bromomethane, CBr	-4.8	N···H 2.46 Å